**Computed vibrations (gas phase, harmonic)**

O/N=C/n1nnnc1OCS, C3H5N5O2S

Vibrational wavenumbers, cm⁻¹: 47, 60, 94, 121, 142, 235, 275, 331, 356, 376, 402, 420, 442, 576, 699, 701, 740, 761, 816, 892, 932, 969, 999, 1025, 1076, 1125, 1161, 1282, 1301, 1308, 1348, 1369, 1444, 1465, 1528, 1614, 1715, 2706, 3108, 3187, 3195, 3844
Zero-point energy: 2.863 eV
Entropy at 298.15 K (vibrations below 60 cm^-1 counted as 60): 431.0 J/(mol K)
Rotational constants (GHz): 1.415, 0.640, 0.470

O/N=C\n1nnnc1OCS, C3H5N5O2S

Vibrational wavenumbers, cm⁻¹: 47, 59, 94, 126, 158, 233, 283, 297, 352, 399, 416, 524, 570, 619, 696, 712, 740, 764, 818, 848, 892, 971, 987, 1013, 1075, 1122, 1140, 1297, 1301, 1332, 1346, 1364, 1408, 1466, 1514, 1613, 1710, 2706, 3109, 3188, 3247, 3836
Zero-point energy: 2.876 eV
Entropy at 298.15 K (vibrations below 60 cm^-1 counted as 60): 425.8 J/(mol K)
Rotational constants (GHz): 1.531, 0.706, 0.539